**Electron affinities of radicals (computed, gas phase, 298.15 K, machine-learned potential, ±2 kJ/mol)**

| radical | anion | electron affinity (kJ/mol) |
| --- | --- | --- |
| [CH2]C(=O)c1cccc(SC)c1SC | [CH2-]C(=O)c1cccc(SC)c1SC | 212 |